## Reaction thermochemistry (computed, isolated molecules, 298.15 K, ±0.7 kcal/mol)

reaction,ΔH (kcal/mol),ΔG (kcal/mol),log10 K
CC(=O)CC(CO)OP(=O)(O)O + ClCl → CC(=O)CC(Cl)(CO)OP(=O)(O)O + Cl,-28.3,-27.6,20.2
CC(=O)CC(CO)OP(=O)(O)O + ClCl → O=C(CCl)CC(CO)OP(=O)(O)O + Cl,-22.0,-22.2,16.3
CC(=O)CC(CO)OP(=O)(O)O + NO → CC(CC(CO)OP(=O)(O)O)=NO + O,-9.9,-8.0,5.9
CC(=O)CC(CO)OP(=O)(O)O → CC(=O)CC(C=O)OP(=O)(O)O + [H][H],21.2,11.1,-8.1
CC(=O)OC(O)COP(=O)(O)O + O → CC(=O)OC(O)CO + O=P(O)(O)O,2.7,0.2,-0.2
CC(=O)OC(O)COP(=O)(O)O + ClCl → CC(=O)OC(O)(Cl)COP(=O)(O)O + Cl,-28.6,-27.8,20.3
CC(=O)OC(O)COP(=O)(O)O → CC(=O)OC(=O)COP(=O)(O)O + [H][H],17.3,8.2,-6.0
CC(=O)OC(O)COP(=O)(O)O + C → CC + O=COC(O)COP(=O)(O)O,12.3,11.9,-8.7
CC(C)(C)C(CO)OP(=O)(O)O + ClCl → CC(C)(C)C(Cl)(CO)OP(=O)(O)O + Cl,-29.1,-27.9,20.4
CC(C)(C)C(CO)OP(=O)(O)O + ClCl → CC(C)(CCl)C(CO)OP(=O)(O)O + Cl,-27.9,-27.4,20.1
CC(C)(C)C(CO)OP(=O)(O)O → C=C(OP(=O)(O)O)C(C)(C)C + O,11.0,-1.4,1.0
CC(C)(C)C(CO)OP(=O)(O)O → CC(C)(C)C(C=O)OP(=O)(O)O + [H][H],19.9,10.9,-8.0
CC(C)(C)C(O)COP(=O)(O)O + C → CC(C)(C)C + O=P(O)(O)OCCO,4.3,3.2,-2.4
CC(C)(C)C(O)COP(=O)(O)O + O → CC(C)(C)C(O)CO + O=P(O)(O)O,5.8,3.1,-2.3
CC(C)(C)C(O)COP(=O)(O)O + C → CC(C)C + CC(O)COP(=O)(O)O,2.7,0.6,-0.5
CC(C)(C)C(O)COP(=O)(O)O + ClCl → CC(C)(C)C(O)(Cl)COP(=O)(O)O + Cl,-30.8,-30.3,22.2
CCC(O)COP(=O)(O)O + ClCl → CC(Cl)C(O)COP(=O)(O)O + Cl,-28.6,-28.0,20.6
CCC(O)COP(=O)(O)O → CCC(=O)COP(=O)(O)O + [H][H],16.3,7.0,-5.1
CCC(O)COP(=O)(O)O → CCC=COP(=O)(O)O + O,15.1,2.1,-1.5
CCC(O)COP(=O)(O)O + O → CCC(O)CO + O=P(O)(O)O,6.2,3.8,-2.8
CN(C)C(CO)OP(=O)(O)O + ClCl → CN(CCl)C(CO)OP(=O)(O)O + Cl,-30.2,-29.2,21.4
CN(C)C(CO)OP(=O)(O)O + C → CC(OP(=O)(O)O)N(C)C + CO,6.4,4.6,-3.4
CN(C)C(CO)OP(=O)(O)O + ClCl → CN(C)C(Cl)(CO)OP(=O)(O)O + Cl,-29.3,-28.3,20.8
CN(C)C(CO)OP(=O)(O)O → CN(C)C(C=O)OP(=O)(O)O + [H][H],20.1,11.4,-8.4